Conformers (calculated, gas phase, atoms numbered as in the SMILES, hydrogens last, machine-learned potential, ±0.4 kJ/mol):

C=CCc1ncccc1P(C)C

{"conformer": "1", "shape": "C1-C2-C3-C4 -121°; C2-C3-C4-N5 -91°; C8-C9-P10-C11 -26°", "relative_energy_kj_per_mol": 0.00}
{"conformer": "2", "shape": "C1-C2-C3-C4 7°; C2-C3-C4-N5 -99°; C8-C9-P10-C11 61°", "relative_energy_kj_per_mol": 1.67}
{"conformer": "3", "shape": "C1-C2-C3-C4 112°; C2-C3-C4-N5 -97°; C8-C9-P10-C11 -50°", "relative_energy_kj_per_mol": 4.71}

O=C(CCl)C(F)(F)F

{"conformer": "1", "shape": "O1-C2-C3-Cl4 0°; O1-C2-C5-F6 -121°", "relative_energy_kj_per_mol": 0.00}
{"conformer": "2", "shape": "O1-C2-C3-Cl4 -91°; O1-C2-C5-F6 -107°", "relative_energy_kj_per_mol": 4.13}

C=CCC[C@H](CF)OC(C)=O

{"conformer": "1", "shape": "C1-C2-C3-C4 111°; C2-C3-C4-C5 66°; C3-C4-C5-C6 -179°; C4-C5-C6-F7 175°; C4-C5-O8-C9 -110°", "relative_energy_kj_per_mol": 0.00}
{"conformer": "2", "shape": "C1-C2-C3-C4 111°; C2-C3-C4-C5 60°; C3-C4-C5-C6 -178°; C4-C5-C6-F7 -53°; C4-C5-O8-C9 -155°", "relative_energy_kj_per_mol": 0.11}
{"conformer": "3", "shape": "C1-C2-C3-C4 117°; C2-C3-C4-C5 177°; C3-C4-C5-C6 -177°; C4-C5-C6-F7 63°; C4-C5-O8-C9 -153°", "relative_energy_kj_per_mol": 0.91}
{"conformer": "4", "shape": "C1-C2-C3-C4 118°; C2-C3-C4-C5 -176°; C3-C4-C5-C6 -60°; C4-C5-C6-F7 -49°; C4-C5-O8-C9 -157°", "relative_energy_kj_per_mol": 1.05}
{"conformer": "5", "shape": "C1-C2-C3-C4 -118°; C2-C3-C4-C5 -173°; C3-C4-C5-C6 -62°; C4-C5-C6-F7 -49°; C4-C5-O8-C9 -83°", "relative_energy_kj_per_mol": 1.61}

CN(C)CC(=O)/C=C\c1ccc(Cl)cc1

{"conformer": "1", "shape": "C1-N2-C4-C5 -170°; N2-C4-C5-O6 -136°; C4-C5-C7-C8 -175°; C7-C8-C9-C10 -5°", "relative_energy_kj_per_mol": 0.00}
{"conformer": "2", "shape": "C1-N2-C4-C5 170°; N2-C4-C5-O6 138°; C4-C5-C7-C8 180°; C7-C8-C9-C10 -178°", "relative_energy_kj_per_mol": 0.02}
{"conformer": "3", "shape": "C1-N2-C4-C5 165°; N2-C4-C5-O6 146°; C4-C5-C7-C8 -37°; C7-C8-C9-C10 134°", "relative_energy_kj_per_mol": 0.99}
{"conformer": "4", "shape": "C1-N2-C4-C5 77°; N2-C4-C5-O6 -35°; C4-C5-C7-C8 -56°; C7-C8-C9-C10 -28°", "relative_energy_kj_per_mol": 3.88}

C=Cc1cccc(OCBr)c1

{"conformer": "1", "shape": "C1-C2-C3-C4 -168°; C6-C7-O8-C9 -173°; C7-O8-C9-Br10 -79°", "relative_energy_kj_per_mol": 0.00}
{"conformer": "2", "shape": "C1-C2-C3-C4 -7°; C6-C7-O8-C9 5°; C7-O8-C9-Br10 -79°", "relative_energy_kj_per_mol": 1.36}
{"conformer": "3", "shape": "C1-C2-C3-C4 171°; C6-C7-O8-C9 4°; C7-O8-C9-Br10 -78°", "relative_energy_kj_per_mol": 1.54}
{"conformer": "4", "shape": "C1-C2-C3-C4 13°; C6-C7-O8-C9 -174°; C7-O8-C9-Br10 -79°", "relative_energy_kj_per_mol": 1.58}
{"conformer": "5", "shape": "C1-C2-C3-C4 -170°; C6-C7-O8-C9 0°; C7-O8-C9-Br10 -180°", "relative_energy_kj_per_mol": 16.45}

CC(=O)NCNC(=O)OCc1ccccc1

{"conformer": "1", "shape": "C1-C2-N4-C5 174°; C2-N4-C5-N6 -70°; N4-C5-N6-C7 -70°; C5-N6-C7-O8 -12°; N6-C7-O9-C10 174°", "relative_energy_kj_per_mol": 0.00}
{"conformer": "2", "shape": "C1-C2-N4-C5 175°; C2-N4-C5-N6 -70°; N4-C5-N6-C7 -69°; C5-N6-C7-O8 -12°; N6-C7-O9-C10 176°", "relative_energy_kj_per_mol": 0.04}
{"conformer": "3", "shape": "C1-C2-N4-C5 172°; C2-N4-C5-N6 -69°; N4-C5-N6-C7 -66°; C5-N6-C7-O8 -12°; N6-C7-O9-C10 176°", "relative_energy_kj_per_mol": 0.68}
{"conformer": "4", "shape": "C1-C2-N4-C5 173°; C2-N4-C5-N6 -69°; N4-C5-N6-C7 -59°; C5-N6-C7-O8 157°; N6-C7-O9-C10 165°", "relative_energy_kj_per_mol": 1.61}
{"conformer": "5", "shape": "C1-C2-N4-C5 176°; C2-N4-C5-N6 -72°; N4-C5-N6-C7 -72°; C5-N6-C7-O8 170°; N6-C7-O9-C10 -172°", "relative_energy_kj_per_mol": 8.90}